A distorted molecule: calculated positions (Å), displacements from the relaxed shape (Å), forces (eV/Å, ±0.009) and work on the way back, half of force times distance (eV); atoms in the order of the SMILES, hydrogens last

# CS[C@@H](Cl)COC(F)(F)F

atom,x (Å),y (Å),z (Å),dx (Å),dy (Å),dz (Å),Fx (eV/Å),Fy (eV/Å),Fz (eV/Å),work (eV)
C1,-2.272,0.005,0.367,0.048,0.002,0.039,-3.020,0.820,-1.158,0.094
S2,-1.280,1.069,1.423,0.029,0.017,0.040,-0.814,-0.114,-0.714,0.027
C3,0.134,0.053,1.500,-0.018,0.013,-0.057,0.731,0.256,2.646,0.080
Cl4,-0.088,-1.416,2.479,0.053,0.052,-0.015,-0.506,-1.027,0.438,0.043
C5,0.788,-0.435,0.306,-0.013,-0.022,0.042,-3.496,1.840,-4.591,0.094
O6,1.176,0.730,-0.475,0.020,-0.036,-0.009,-0.105,0.793,0.583,0.018
C7,1.519,0.552,-1.752,-0.036,0.005,-0.028,2.280,-0.897,2.023,0.072
F8,2.612,-0.313,-1.816,-0.008,-0.052,-0.025,-0.810,0.838,-0.262,0.015
F9,1.862,1.696,-2.277,-0.012,-0.009,-0.011,0.145,0.293,-0.189,0.001
F10,0.584,0.005,-2.430,-0.015,0.025,0.040,-1.685,-0.924,-1.670,0.032
H11,-2.466,-0.989,0.749,-0.071,0.008,0.001,0.504,-0.187,0.389,0.018
H12,-3.377,0.433,0.294,-0.069,-0.023,-0.024,2.371,-0.422,0.247,0.080
H13,-1.935,-0.072,-0.686,0.004,-0.041,0.004,0.083,0.220,0.692,0.003
H14,0.824,0.562,2.170,-0.025,-0.072,0.029,0.173,0.546,-0.479,0.029
H15,0.065,-1.020,-0.339,-0.046,0.005,-0.025,0.664,0.418,0.875,0.025
H16,1.609,-0.975,0.411,-0.086,0.016,-0.077,3.487,-2.453,1.170,0.215

Sum of the work: 0.847 eV. Energy above the relaxed shape: 0.841 eV